# Computed conformers (gas phase, atoms numbered as in the SMILES, hydrogens last, from a machine-learned potential, ±0.004 eV)

## CC(=O)[C@@H]1CCCN(CO/C=C/[C@H]2NCOC[C@H]2NO)[C@H]1Cl

conformer: shape, ΔE (eV)
1: C1-C2-C4-C5 -96°; C7-N8-C9-O10 58°; N8-C9-O10-C11 -178°; C9-O10-C11-C12 -2°; C11-C12-C13-N14 113°, 0.000
2: C1-C2-C4-C5 166°; C7-N8-C9-O10 -162°; N8-C9-O10-C11 -178°; C9-O10-C11-C12 -2°; C11-C12-C13-N14 123°, 0.038
3: C1-C2-C4-C5 -95°; C7-N8-C9-O10 57°; N8-C9-O10-C11 -168°; C9-O10-C11-C12 -172°; C11-C12-C13-N14 -19°, 0.107
4: C1-C2-C4-C5 57°; C7-N8-C9-O10 -166°; N8-C9-O10-C11 62°; C9-O10-C11-C12 -164°; C11-C12-C13-N14 -26°, 0.124

## CC(=O)O[C@@H]1CCC(=O)[C@H](O)C1

1: C1-C2-O4-C5 -178°; C2-O4-C5-C6 -81°; C8-C10-O11-H22 4°; hydrogen bond O11-H···O9 2.03 Å, 0.000
2: C1-C2-O4-C5 179°; C2-O4-C5-C6 64°; C8-C10-O11-H22 3°; hydrogen bond O11-H···O9 2.03 Å, 0.128
3: C1-C2-O4-C5 -179°; C2-O4-C5-C6 -82°; C8-C10-O11-H22 11°; hydrogen bond O11-H···O9 2.05 Å, 0.152
4: C1-C2-O4-C5 -180°; C2-O4-C5-C6 -162°; C8-C10-O11-H22 2°; hydrogen bond O11-H···O9 2.03 Å, 0.152
5: C1-C2-O4-C5 179°; C2-O4-C5-C6 -81°; C8-C10-O11-H22 -90°, 0.170

## C[C@@H]1CCC[C@H](Cl)C1

1: C1 on C2 equatorial; Cl7 on C6 equatorial, 0.000
2: C1 on C2 axial; Cl7 on C6 axial, 0.156
3: differs in other angles, 0.297